Calculated conformers (isolated molecules, atoms numbered as in the SMILES, hydrogens last, ±0.4 kJ/mol):

C#CC[C@](N)(O)COc1ccccc1

{"conformer": "1", "shape": "C2-C3-C4-N5 49°; C3-C4-N5-H18 -39°; C3-C4-O6-H20 153°; C3-C4-C7-O8 -66°; C4-C7-O8-C9 178°", "delta_e_kj_per_mol": 0.0}
{"conformer": "2", "shape": "C2-C3-C4-N5 -176°; C3-C4-N5-H18 -69°; C3-C4-O6-H20 -167°; C3-C4-C7-O8 178°; C4-C7-O8-C9 -180°", "delta_e_kj_per_mol": 0.7}
{"conformer": "3", "shape": "C2-C3-C4-N5 -61°; C3-C4-N5-H18 -168°; C3-C4-O6-H20 -78°; C3-C4-C7-O8 66°; C4-C7-O8-C9 180°", "delta_e_kj_per_mol": 0.8}
{"conformer": "4", "shape": "C2-C3-C4-N5 66°; C3-C4-N5-H18 -169°; C3-C4-O6-H20 50°; C3-C4-C7-O8 57°; C4-C7-O8-C9 -180°", "delta_e_kj_per_mol": 2.7}
{"conformer": "5", "shape": "C2-C3-C4-N5 -61°; C3-C4-N5-H18 44°; C3-C4-O6-H20 90°; C3-C4-C7-O8 -171°; C4-C7-O8-C9 179°", "delta_e_kj_per_mol": 3.7}

CC(=O)c1cccc(C(=O)C[N+](=O)[O-])c1

{"conformer": "1", "shape": "C1-C2-C4-C5 -1°; C7-C8-C9-O10 -1°; C8-C9-C11-N12 -179°; C9-C11-N12-O13 -90°", "delta_e_kj_per_mol": 0.0}
{"conformer": "2", "shape": "C1-C2-C4-C5 -179°; C7-C8-C9-O10 -12°; C8-C9-C11-N12 -55°; C9-C11-N12-O13 130°", "delta_e_kj_per_mol": 0.7}
{"conformer": "3", "shape": "C1-C2-C4-C5 -176°; C7-C8-C9-O10 -166°; C8-C9-C11-N12 56°; C9-C11-N12-O13 -134°", "delta_e_kj_per_mol": 1.5}
{"conformer": "4", "shape": "C1-C2-C4-C5 177°; C7-C8-C9-O10 -173°; C8-C9-C11-N12 -92°; C9-C11-N12-O13 73°", "delta_e_kj_per_mol": 7.2}

COC(=O)c1cncc2cncnc12

{"conformer": "1", "shape": "C1-O2-C3-O4 -3°; O2-C3-C5-C6 135°", "delta_e_kj_per_mol": 0.0}
{"conformer": "2", "shape": "C1-O2-C3-O4 -1°; O2-C3-C5-C6 -42°", "delta_e_kj_per_mol": 2.5}
{"conformer": "3", "shape": "C1-O2-C3-O4 -177°; O2-C3-C5-C6 -114°", "delta_e_kj_per_mol": 26.2}